## Reaction enthalpies from bond strengths, calculated (gas phase, 298.15 K, bond dissociation enthalpies in kcal/mol, from a machine-learned potential, ±0.5 kcal/mol)

CC=C=CCCO + C -> CCO + CC=C=CC
Broken: C-C in CC=C=CCCO 74.9, C-H in C 104.7
Formed: C-C in CCO 87.0, C-H in CC=C=CC 88.9
ΔH = 179.6 - 175.9 = 3.7 kcal/mol

CC=C=CCOC + F -> COCC=C=CCF + [H][H]
Broken: C-H in CC=C=CCOC 89.1, F-H in F 136.3
Formed: C-F in COCC=C=CCF 99.1, H-H in [H][H] 104.1
ΔH = 225.4 - 203.2 = 22.2 kcal/mol